## Conformers (computed, gas phase, atoms numbered as in the SMILES, hydrogens last, from a machine-learned potential, ±0.4 kJ/mol)

### COC(=O)c1ccc(C(F)F)c(C(N)=O)c1F

| conformer | shape | energy above the lowest (kJ/mol) |
| --- | --- | --- |
| 1 | C1-O2-C3-O4 -1°; O2-C3-C5-C6 167°; C7-C8-C9-F10 -1°; C8-C12-C13-N14 -137°; C12-C13-N14-H24 -175° | 0.00 |
| 2 | C1-O2-C3-O4 -1°; O2-C3-C5-C6 -23°; C7-C8-C9-F10 0°; C8-C12-C13-N14 -139°; C12-C13-N14-H24 -14° | 1.38 |
| 3 | C1-O2-C3-O4 0°; O2-C3-C5-C6 7°; C7-C8-C9-F10 0°; C8-C12-C13-N14 139°; C12-C13-N14-H24 175° | 1.64 |
| 4 | C1-O2-C3-O4 0°; O2-C3-C5-C6 -4°; C7-C8-C9-F10 -43°; C8-C12-C13-N14 -141°; C12-C13-N14-H24 -18° | 5.25 |

### COC(=O)c1ccc([C@@H](O)n2nccn2)c(N(C)CBr)c1

| conformer | shape | energy above the lowest (kJ/mol) |
| --- | --- | --- |
| 1 | C1-O2-C3-O4 0°; O2-C3-C5-C6 2°; C7-C8-C9-O10 154°; C8-C9-O10-H28 30°; C8-C9-N11-N12 119° | 0.00 |
| 2 | C1-O2-C3-O4 -1°; O2-C3-C5-C6 2°; C7-C8-C9-O10 155°; C8-C9-O10-H28 28°; C8-C9-N11-N12 119° | 0.03 |
| 3 | C1-O2-C3-O4 -1°; O2-C3-C5-C6 179°; C7-C8-C9-O10 -19°; C8-C9-O10-H28 -173°; C8-C9-N11-N12 -38° | 3.60 |
| 4 | C1-O2-C3-O4 0°; O2-C3-C5-C6 -5°; C7-C8-C9-O10 -21°; C8-C9-O10-H28 -173°; C8-C9-N11-N12 148° | 4.28 |